# Calculated dissociation curves of fluoroform (FC(F)F) and chlorine (ClCl), C···Cl (gas phase, molecules kept rigid in the shapes that they have in contact, zero with the same shapes far apart, ±0.4 kJ/mol)

distance (Å),energy (kJ/mol)
3.19,-1.6
3.39,-5.1
3.59,-5.8
3.79,-5.5
3.99,-4.7
4.29,-3.5
4.59,-2.5
5.09,-1.5
5.59,-0.9
6.59,-0.4
7.59,-0.2
9.59,0.0